## Effects of one substituent, calculated (gas phase, 298.15 K, from a machine-learned potential, ±0.02 eV)

### Bond dissociation enthalpy

substituent	molecule	product	bond dissociation enthalpy (eV)
benzyl	OCC(Cl)CCc1ccccc1	OC[C](Cl)CCc1ccccc1 + [H]	4.268
propynyl	CC#CCC(Cl)CO	CC#CC[C](Cl)CO + [H]	4.282
4-fluorophenyl	OCC(Cl)Cc1ccc(F)cc1	OC[C](Cl)Cc1ccc(F)cc1 + [H]	4.257
H	CC(Cl)CO	C[C](Cl)CO + [H]	4.240
hydroxy	OCC(Cl)CO	OC[C](Cl)CO + [H]	4.258

substituent	molecule	product	bond dissociation enthalpy (eV)
benzyl	COP(=O)(CC(=O)CCc1ccccc1)OC	COP(=O)(CC(=O)[CH]Cc1ccccc1)OC + [H]	3.986
tert-butyl	COP(=O)(CC(=O)CC(C)(C)C)OC	COP(=O)(CC(=O)[CH]C(C)(C)C)OC + [H]	4.017
vinyl	C=CCC(=O)CP(=O)(OC)OC	C=C[CH]C(=O)CP(=O)(OC)OC + [H]	3.470
mercapto	COP(=O)(CC(=O)CS)OC	COP(=O)(CC(=O)[CH]S)OC + [H]	3.599
methylthio	COP(=O)(CC(=O)CSC)OC	COP(=O)(CC(=O)[CH]SC)OC + [H]	3.674

### Deprotonation enthalpy

substituent	molecule	product	deprotonation enthalpy (eV)
carbamoyl	NC(=O)CNC(=O)OCC=O	NC(=O)[CH-]NC(=O)OCC=O	15.610
methylsulfonyl	CS(=O)(=O)CNC(=O)OCC=O	CS(=O)(=O)[CH-]NC(=O)OCC=O	15.511
acetyl	CC(=O)CNC(=O)OCC=O	CC(=O)[CH-]NC(=O)OCC=O	15.127
cyano	N#CCNC(=O)OCC=O	N#C[CH-]NC(=O)OCC=O	15.495
methoxycarbonyl	COC(=O)CNC(=O)OCC=O	COC(=O)[CH-]NC(=O)OCC=O	15.432